Reaction enthalpies from bond strengths (calculated, gas phase, 298.15 K, bond dissociation enthalpies in kJ/mol, ±2 kJ/mol)

O=C(O)CCCCCBr + BrBr -> Br + O=C(O)CCC(Br)CCBr: ΔH -55 kJ/mol
  broken: H-C in O=C(O)CCCCCBr 415, Br-Br in BrBr 192
  formed: H-Br in Br 365, C-Br in O=C(O)CCC(Br)CCBr 297

NC(C[N+](=O)[O-])CC(F)(F)F + ClCl -> NC(Cl)C[N+](=O)[O-] + FC(F)(F)CCl: ΔH -86 kJ/mol
  broken: C-C in NC(C[N+](=O)[O-])CC(F)(F)F 340, Cl-Cl in ClCl 242
  formed: C-Cl in NC(Cl)C[N+](=O)[O-] 322, C-Cl in FC(F)(F)CCl 346

CSc1cccc(C(=O)CC(C)C)c1 + N -> CC(C)CN + CSc1cccc(C=O)c1: ΔH 64 kJ/mol
  broken: C-C in CSc1cccc(C(=O)CC(C)C)c1 354, N-H in N 449
  formed: C-N in CC(C)CN 358, C-H in CSc1cccc(C=O)c1 381